Electron affinities of radicals, computed (gas phase, 298.15 K, machine-learned potential, ±0.02 eV):

radical	anion	electron affinity (eV)
NCNC(=O)NCC[O]	NCNC(=O)NCC[O-]	2.518
[CH2]S(=O)(=O)c1cc(S)cc(C=C)c1	C=Cc1cc(S)cc(S([CH2-])(=O)=O)c1	2.539
O=C(O)N1CCOC([S])C1	O=C(O)N1CCOC([S-])C1	2.595
NCNC(=O)[N]CCO	NCNC(=O)[N-]CCO	2.746
NC[N]C(=O)NCCO	NC[N-]C(=O)NCCO	2.944
C=Cc1cc([S])cc(S(C)(=O)=O)c1	C=Cc1cc([S-])cc(S(C)(=O)=O)c1	2.951
[O]C(=O)N1CCOC(S)C1	O=C([O-])N1CCOC(S)C1	3.745